Distorted molecules, calculated positions (Å) and forces (eV/Å, ±0.009). Atoms in the order of the SMILES, hydrogens last

CN(C)[C@H]1N[C@@H]1C(N)=O

Energy above the relaxed shape: 0.995 eV

Positions:
C1 1.356 0.741 1.536
N2 1.220 -0.290 0.516
C3 2.416 -0.359 -0.312
C4 0.071 -0.045 -0.292
N5 -0.585 -1.189 -0.914
C6 -1.236 -0.509 0.224
C7 -2.483 0.264 -0.069
N8 -2.788 0.354 -1.385
O9 -3.121 0.791 0.823
H10 1.521 1.737 1.102
H11 2.459 0.428 2.366
H12 0.455 0.773 2.145
H13 2.296 -1.131 -1.069
H14 3.270 -0.614 0.312
H15 2.626 0.595 -0.817
H16 0.089 0.843 -0.925
H17 -0.140 -2.033 -0.569
H18 -1.222 -0.988 1.192
H19 -2.303 -0.244 -2.030
H20 -3.645 0.805 -1.644

Forces:
C1 2.761 -0.982 1.992
N2 0.349 0.054 0.272
C3 0.033 -0.006 -0.035
C4 -0.081 0.079 0.025
N5 0.019 -0.024 0.032
C6 0.003 -0.005 -0.019
C7 -0.024 0.012 0.010
N8 -0.017 0.013 0.002
O9 0.010 -0.004 -0.004
H10 0.286 -0.068 0.161
H11 -3.503 1.028 -2.618
H12 0.191 -0.085 0.178
H13 -0.024 -0.004 -0.014
H14 -0.027 0.013 0.010
H15 0.004 -0.012 0.013
H16 0.006 0.000 -0.002
H17 -0.001 0.010 -0.001
H18 -0.002 -0.008 0.003
H19 0.010 -0.010 -0.011
H20 0.007 -0.001 0.004

N#C/C=C(\c1ccc(Cl)cc1)C1CC1

Energy above the relaxed shape: 0.329 eV

Positions:
N1 -2.058 -0.235 -3.289
C2 -1.044 -0.375 -2.724
C3 0.205 -0.633 -2.071
C4 0.494 -0.245 -0.815
C5 -0.491 0.465 0.020
C6 -1.802 0.102 0.158
C7 -2.675 0.708 1.023
C8 -2.258 1.808 1.665
Cl9 -3.368 2.645 2.733
C10 -0.914 2.285 1.610
C11 -0.057 1.620 0.769
C12 1.819 -0.528 -0.230
C13 1.982 -1.763 0.649
C14 2.683 -1.688 -0.716
H15 0.951 -1.147 -2.696
H16 -2.121 -0.818 -0.381
H17 -3.713 0.377 1.120
H18 -0.618 3.185 2.123
H19 0.948 1.929 0.697
H20 2.346 0.335 0.136
H21 1.114 -2.409 0.710
H22 2.600 -1.642 1.562
H23 3.721 -1.551 -0.727
H24 2.273 -2.289 -1.485

Forces:
N1 0.946 -0.053 0.493
C2 -0.808 -0.059 -0.389
C3 0.240 -0.211 -0.622
C4 -0.397 -0.112 -0.458
C5 1.150 1.951 1.064
C6 -0.110 -2.793 -1.319
C7 -1.514 -0.427 -0.540
C8 1.078 2.136 1.899
Cl9 0.223 -0.127 -0.239
C10 -1.257 -0.409 -0.641
C11 -0.822 -1.442 -0.397
C12 0.562 -0.899 0.235
C13 0.643 0.476 -0.211
C14 -1.683 0.803 1.440
H15 -0.413 0.305 0.430
H16 0.068 0.873 0.446
H17 0.496 0.038 -0.036
H18 -0.048 -0.039 0.177
H19 0.960 0.383 -0.109
H20 0.136 0.177 0.006
H21 0.183 0.009 0.125
H22 -0.601 -0.240 -0.789
H23 1.156 0.164 -0.041
H24 -0.190 -0.503 -0.522